Bonds broken and formed, computed (isolated molecules, 298.15 K, bond dissociation enthalpies in kcal/mol, ±0.5 kcal/mol)

CN(C)CN(C)C(=O)CO + methane (C) → CC(=O)CO + CNCN(C)C
Broken: C-N in CN(C)CN(C)C(=O)CO 94.6, C-H in methane (C) 104.7
Formed: C-C in CC(=O)CO 87.5, N-H in CNCN(C)C 94.4
ΔH = 199.3 - 181.9 = 17.4 kcal/mol